Electron affinities of radicals, computed (isolated molecules, 298.15 K, ±0.02 eV)

radical: anion; electron affinity (eV)
- C=C(C)C1C[CH]C(=O)N1: C=C(C)C1C[CH-]C(=O)N1; 1.517
- C=C(C)C1CCC(=O)[N]1: C=C(C)C1CCC(=O)[N-]1; 2.787